Bond lengths and angles, calculated (gas phase, atoms numbered as in the SMILES, hydrogens last)

COC(=O)CNC(=O)[C@H](N)C(F)(F)F

{"bond": "C1-O2", "length_angstrom": 1.435}
{"bond": "O2-C3", "length_angstrom": 1.333}
{"bond": "C3=O4", "length_angstrom": 1.205}
{"bond": "C3-C5", "length_angstrom": 1.506}
{"bond": "C5-N6", "length_angstrom": 1.436}
{"bond": "N6-C7", "length_angstrom": 1.345}
{"bond": "C7=O8", "length_angstrom": 1.217}
{"bond": "C7-C9", "length_angstrom": 1.534}
{"bond": "C9-N10", "length_angstrom": 1.449}
{"bond": "C9-C11", "length_angstrom": 1.526}
{"bond": "C11-F12", "length_angstrom": 1.323}
{"bond": "C11-F13", "length_angstrom": 1.339}
{"bond": "C11-F14", "length_angstrom": 1.345}

{"angle": "C1-O2-C3", "value_degrees": 114.6}
{"angle": "O2-C3-O4", "value_degrees": 124.5}
{"angle": "O2-C3-C5", "value_degrees": 110.8}
{"angle": "O4-C3-C5", "value_degrees": 124.7}
{"angle": "C3-C5-N6", "value_degrees": 109.1}
{"angle": "C5-N6-C7", "value_degrees": 120.1}
{"angle": "N6-C7-O8", "value_degrees": 123.6}
{"angle": "N6-C7-C9", "value_degrees": 114.1}
{"angle": "O8-C7-C9", "value_degrees": 122.3}
{"angle": "C7-C9-N10", "value_degrees": 111.7}
{"angle": "C7-C9-C11", "value_degrees": 110.6}
{"angle": "N10-C9-C11", "value_degrees": 112.6}
{"angle": "C9-C11-F12", "value_degrees": 113.6}
{"angle": "C9-C11-F13", "value_degrees": 111.1}

COC(=O)CNC(=O)[C@H](N)C(N)=O

{"bond": "C1-O2", "length_angstrom": 1.434}
{"bond": "O2-C3", "length_angstrom": 1.335}
{"bond": "C3=O4", "length_angstrom": 1.204}
{"bond": "C3-C5", "length_angstrom": 1.507}
{"bond": "C5-N6", "length_angstrom": 1.435}
{"bond": "N6-C7", "length_angstrom": 1.335}
{"bond": "C7=O8", "length_angstrom": 1.229}
{"bond": "C7-C9", "length_angstrom": 1.531}
{"bond": "C9-N10", "length_angstrom": 1.448}
{"bond": "C9-C11", "length_angstrom": 1.541}
{"bond": "C11-N12", "length_angstrom": 1.347}
{"bond": "C11=O13", "length_angstrom": 1.217}

{"angle": "C1-O2-C3", "value_degrees": 114.5}
{"angle": "O2-C3-O4", "value_degrees": 124.5}
{"angle": "O2-C3-C5", "value_degrees": 110.7}
{"angle": "O4-C3-C5", "value_degrees": 124.8}
{"angle": "C3-C5-N6", "value_degrees": 109.5}
{"angle": "C5-N6-C7", "value_degrees": 121.3}
{"angle": "N6-C7-O8", "value_degrees": 123.8}
{"angle": "N6-C7-C9", "value_degrees": 114.8}
{"angle": "O8-C7-C9", "value_degrees": 121.5}
{"angle": "C7-C9-N10", "value_degrees": 112.8}
{"angle": "C7-C9-C11", "value_degrees": 110.3}
{"angle": "N10-C9-C11", "value_degrees": 109.8}
{"angle": "C9-C11-N12", "value_degrees": 115.1}
{"angle": "C9-C11-O13", "value_degrees": 120.4}

COC(=O)CNC(=O)[C@H](N)C1CC1

{"bond": "C1-O2", "length_angstrom": 1.433}
{"bond": "O2-C3", "length_angstrom": 1.338}
{"bond": "C3=O4", "length_angstrom": 1.203}
{"bond": "C3-C5", "length_angstrom": 1.517}
{"bond": "C5-N6", "length_angstrom": 1.432}
{"bond": "N6-C7", "length_angstrom": 1.359}
{"bond": "C7=O8", "length_angstrom": 1.218}
{"bond": "C7-C9", "length_angstrom": 1.523}
{"bond": "C9-N10", "length_angstrom": 1.462}
{"bond": "C9-C11", "length_angstrom": 1.506}
{"bond": "C11-C12", "length_angstrom": 1.505}
{"bond": "C12-C13", "length_angstrom": 1.504}
{"bond": "C13-C11", "length_angstrom": 1.496}

{"angle": "C1-O2-C3", "value_degrees": 114.4}
{"angle": "O2-C3-O4", "value_degrees": 124.3}
{"angle": "O2-C3-C5", "value_degrees": 110.6}
{"angle": "O4-C3-C5", "value_degrees": 125.1}
{"angle": "C3-C5-N6", "value_degrees": 111.8}
{"angle": "C5-N6-C7", "value_degrees": 118.6}
{"angle": "N6-C7-O8", "value_degrees": 123.4}
{"angle": "N6-C7-C9", "value_degrees": 114.7}
{"angle": "O8-C7-C9", "value_degrees": 121.9}
{"angle": "C7-C9-N10", "value_degrees": 110.4}
{"angle": "C7-C9-C11", "value_degrees": 109.6}
{"angle": "N10-C9-C11", "value_degrees": 109.5}
{"angle": "C9-C11-C12", "value_degrees": 118.5}
{"angle": "C9-C11-C13", "value_degrees": 118.9}

COC(=O)CNC(=O)[C@H](N)Cl

{"bond": "C1-O2", "length_angstrom": 1.435}
{"bond": "O2-C3", "length_angstrom": 1.331}
{"bond": "C3=O4", "length_angstrom": 1.205}
{"bond": "C3-C5", "length_angstrom": 1.506}
{"bond": "C5-N6", "length_angstrom": 1.437}
{"bond": "N6-C7", "length_angstrom": 1.345}
{"bond": "C7=O8", "length_angstrom": 1.217}
{"bond": "C7-C9", "length_angstrom": 1.523}
{"bond": "C9-N10", "length_angstrom": 1.397}
{"bond": "C9-Cl11", "length_angstrom": 1.858}

{"angle": "C1-O2-C3", "value_degrees": 114.6}
{"angle": "O2-C3-O4", "value_degrees": 124.6}
{"angle": "O2-C3-C5", "value_degrees": 111.1}
{"angle": "O4-C3-C5", "value_degrees": 124.3}
{"angle": "C3-C5-N6", "value_degrees": 108.6}
{"angle": "C5-N6-C7", "value_degrees": 120.6}
{"angle": "N6-C7-O8", "value_degrees": 123.7}
{"angle": "N6-C7-C9", "value_degrees": 115.2}
{"angle": "O8-C7-C9", "value_degrees": 121.1}
{"angle": "C7-C9-N10", "value_degrees": 109.4}
{"angle": "C7-C9-Cl11", "value_degrees": 104.7}
{"angle": "N10-C9-Cl11", "value_degrees": 114.9}

COC(=O)CNC(=O)[C@H](N)N(C)C

{"bond": "C1-O2", "length_angstrom": 1.434}
{"bond": "O2-C3", "length_angstrom": 1.335}
{"bond": "C3=O4", "length_angstrom": 1.205}
{"bond": "C3-C5", "length_angstrom": 1.505}
{"bond": "C5-N6", "length_angstrom": 1.435}
{"bond": "N6-C7", "length_angstrom": 1.344}
{"bond": "C7=O8", "length_angstrom": 1.222}
{"bond": "C7-C9", "length_angstrom": 1.534}
{"bond": "C9-N10", "length_angstrom": 1.449}
{"bond": "C9-N11", "length_angstrom": 1.458}
{"bond": "N11-C12", "length_angstrom": 1.459}
{"bond": "N11-C13", "length_angstrom": 1.454}

{"angle": "C1-O2-C3", "value_degrees": 114.5}
{"angle": "O2-C3-O4", "value_degrees": 124.4}
{"angle": "O2-C3-C5", "value_degrees": 110.9}
{"angle": "O4-C3-C5", "value_degrees": 124.8}
{"angle": "C3-C5-N6", "value_degrees": 109.3}
{"angle": "C5-N6-C7", "value_degrees": 120.7}
{"angle": "N6-C7-O8", "value_degrees": 123.3}
{"angle": "N6-C7-C9", "value_degrees": 114.4}
{"angle": "O8-C7-C9", "value_degrees": 122.2}
{"angle": "C7-C9-N10", "value_degrees": 109.1}
{"angle": "C7-C9-N11", "value_degrees": 109.5}
{"angle": "N10-C9-N11", "value_degrees": 115.0}
{"angle": "C9-N11-C12", "value_degrees": 112.0}
{"angle": "C9-N11-C13", "value_degrees": 110.8}

COC(=O)CNC(=O)[C@H](N)NC(C)=O

{"bond": "C1-O2", "length_angstrom": 1.434}
{"bond": "O2-C3", "length_angstrom": 1.336}
{"bond": "C3=O4", "length_angstrom": 1.202}
{"bond": "C3-C5", "length_angstrom": 1.518}
{"bond": "C5-N6", "length_angstrom": 1.434}
{"bond": "N6-C7", "length_angstrom": 1.352}
{"bond": "C7=O8", "length_angstrom": 1.220}
{"bond": "C7-C9", "length_angstrom": 1.528}
{"bond": "C9-N10", "length_angstrom": 1.447}
{"bond": "C9-N11", "length_angstrom": 1.444}
{"bond": "N11-C12", "length_angstrom": 1.356}
{"bond": "C12-C13", "length_angstrom": 1.507}
{"bond": "C12=O14", "length_angstrom": 1.223}

{"angle": "C1-O2-C3", "value_degrees": 114.5}
{"angle": "O2-C3-O4", "value_degrees": 124.6}
{"angle": "O2-C3-C5", "value_degrees": 110.4}
{"angle": "O4-C3-C5", "value_degrees": 125.0}
{"angle": "C3-C5-N6", "value_degrees": 111.7}
{"angle": "C5-N6-C7", "value_degrees": 119.0}
{"angle": "N6-C7-O8", "value_degrees": 124.1}
{"angle": "N6-C7-C9", "value_degrees": 113.8}
{"angle": "O8-C7-C9", "value_degrees": 122.1}
{"angle": "C7-C9-N10", "value_degrees": 110.2}
{"angle": "C7-C9-N11", "value_degrees": 106.8}
{"angle": "N10-C9-N11", "value_degrees": 115.8}
{"angle": "C9-N11-C12", "value_degrees": 119.7}
{"angle": "N11-C12-C13", "value_degrees": 116.1}